Computed effects of one substituent (gas phase, 298.15 K, machine-learned potential, ±0.5 kcal/mol)

Bond dissociation enthalpy

substituent	molecule	product	bond dissociation enthalpy (kcal/mol)
hydroxy	Oc1cc(C(F)(F)F)[nH]n1	Oc1[c]c(C(F)(F)F)[nH]n1 + [H]	122.9
4-cyanophenyl	N#Cc1ccc(-c2cc(C(F)(F)F)[nH]n2)cc1	N#Cc1ccc(-c2[c]c(C(F)(F)F)[nH]n2)cc1 + [H]	121.2
vinyl	C=Cc1cc(C(F)(F)F)[nH]n1	C=Cc1[c]c(C(F)(F)F)[nH]n1 + [H]	121.2
ethynyl	C#Cc1cc(C(F)(F)F)[nH]n1	C#Cc1[c]c(C(F)(F)F)[nH]n1 + [H]	122.4
methoxycarbonyl	COC(=O)c1cc(C(F)(F)F)[nH]n1	COC(=O)c1[c]c(C(F)(F)F)[nH]n1 + [H]	123.1
4-fluorophenyl	Fc1ccc(-c2cc(C(F)(F)F)[nH]n2)cc1	Fc1ccc(-c2[c]c(C(F)(F)F)[nH]n2)cc1 + [H]	121.0
hydroxymethyl	OCc1cc(C(F)(F)F)[nH]n1	OCc1[c]c(C(F)(F)F)[nH]n1 + [H]	121.7
fluoro	Fc1cc(C(F)(F)F)[nH]n1	Fc1[c]c(C(F)(F)F)[nH]n1 + [H]	123.3

substituent	molecule	product	bond dissociation enthalpy (kcal/mol)
acetoxy	CC(=O)OC(O)C(=O)CO	CC(=O)O[CH]C(=O)CO + [OH]	90.5
cyclobutyl	O=C(CO)C(O)C1CCC1	O=C([CH]C1CCC1)CO + [OH]	87.3
carboxymethyl	O=C(O)CC(O)C(=O)CO	O=C(O)C[CH]C(=O)CO + [OH]	89.0
dimethylphosphino	CP(C)C(O)C(=O)CO	CP(C)[CH]C(=O)CO + [OH]	82.7
ethyl	CCC(O)C(=O)CO	CC[CH]C(=O)CO + [OH]	88.0
tert-butyl	CC(C)(C)C(O)C(=O)CO	CC(C)(C)[CH]C(=O)CO + [OH]	87.0
cyanomethyl	N#CCC(O)C(=O)CO	N#CC[CH]C(=O)CO + [OH]	88.2
isopropenyl	C=C(C)C(O)C(=O)CO	C=C(C)[CH]C(=O)CO + [OH]	78.3

Deprotonation enthalpy

substituent	molecule	product	deprotonation enthalpy (kcal/mol)
methoxycarbonyl	COC(=O)C(N)C(=O)OC	COC(=O)C([NH-])C(=O)OC	381.2
isopropyl	COC(=O)C(N)C(C)C	COC(=O)C([NH-])C(C)C	385.4
methoxy	COC(=O)C(N)OC	COC(=O)C([NH-])OC	376.1
methyl	COC(=O)C(C)N	COC(=O)C(C)[NH-]	387.1
phenyl	COC(=O)C(N)c1ccccc1	COC(=O)C([NH-])c1ccccc1	380.3
benzyl	COC(=O)C(N)Cc1ccccc1	COC(=O)C([NH-])Cc1ccccc1	383.9
carbamoyl	COC(=O)C(N)C(N)=O	COC(=O)C([NH-])C(N)=O	372.9
vinyl	C=CC(N)C(=O)OC	C=CC([NH-])C(=O)OC	384.6